Computed acidities (isolated molecules, 298.15 K, from a machine-learned potential, ±2 kJ/mol):

CC(C)CCCC[N+](=O)[O-]:

ion formed: atom; deprotonation enthalpy (kJ/mol)
CC(C)CCC[CH-][N+](=O)[O-]: C; 1487

CCCCC(=O)N=[N+]=[N-]:

CCC[CH-]C(=O)N=[N+]=[N-]: C; 1489

CCCCC(=O)OO:

CCCCC(=O)O[O-]: O; 1485
CCC[CH-]C(=O)OO: C; 1502